**Vibrations, calculated (gas phase, harmonic)**

CC(C)/C=C\c1ccccc1, C11H14

Vibrational wavenumbers, cm⁻¹: 37, 70, 98, 163, 213, 229, 252, 307, 336, 389, 414, 452, 511, 572, 626, 677, 711, 744, 778, 804, 860, 875, 933, 939, 953, 975, 990, 1000, 1005, 1018, 1050, 1098, 1138, 1141, 1172, 1195, 1201, 1219, 1271, 1328, 1337, 1354, 1360, 1400, 1417, 1443, 1481, 1493, 1496, 1509, 1516, 1532, 1623, 1650, 1695, 3027, 3029, 3065, 3100, 3107, 3111, 3117, 3122, 3152, 3174, 3182, 3192, 3200, 3208
Zero-point energy: 573 kJ/mol
Entropy at 298.15 K (vibrations below 60 cm^-1 counted as 60): 424.9 J/(mol K)
Rotational constants (GHz): 2.319, 0.601, 0.543

C=Cc1cccc(/C=C/c2ccc(OC)cc2)c1, C17H16O

Vibrational wavenumbers, cm⁻¹: 14, 36, 47, 53, 74, 104, 151, 179, 185, 202, 237, 250, 274, 328, 378, 421, 426, 436, 448, 477, 512, 539, 545, 563, 633, 651, 674, 719, 731, 748, 795, 809, 820, 835, 864, 876, 911, 920, 926, 934, 948, 976, 984, 993, 1014, 1017, 1028, 1068, 1083, 1113, 1130, 1183, 1186, 1190, 1196, 1214, 1239, 1250, 1286, 1303, 1320, 1332, 1338, 1345, 1352, 1362, 1451, 1459, 1470, 1480, 1507, 1518, 1524, 1554, 1621, 1625, 1647, 1661, 1681, 1688, 3021, 3090, 3148, 3151, 3155, 3159, 3159, 3174, 3176, 3176, 3188, 3188, 3203, 3207, 3220, 3245
Zero-point energy: 734 kJ/mol
Entropy at 298.15 K (vibrations below 60 cm^-1 counted as 60): 543.1 J/(mol K)
Rotational constants (GHz): 1.370, 0.130, 0.120